# Enthalpies of homolysis of C#CC1CCCC(N)O1 (computed, gas phase, 298.15 K, from a machine-learned potential, ±2 kJ/mol)

bond: radicals formed | enthalpy of homolysis (kJ/mol)
C-H: [C]#CC1CCCC(N)O1 + hydrogen atom ([H]) | 554.8
C-C: [C]#C + NC1CCC[CH]O1 | 502.1
N-H: C#CC1CCCC([NH])O1 + hydrogen atom ([H]) | 431.8
C-H: C#CC1[CH]CCC(N)O1 + hydrogen atom ([H]) | 422.7
C-H: C#CC1CC[CH]C(N)O1 + hydrogen atom ([H]) | 421.3
C-H: C#CC1C[CH]CC(N)O1 + hydrogen atom ([H]) | 415.5
C-H: C#CC1CCC[C](N)O1 + hydrogen atom ([H]) | 396.2
C-N: C#CC1CCC[CH]O1 + amino radical ([NH2]) | 380.6
C-H: C#C[C]1CCCC(N)O1 + hydrogen atom ([H]) | 358.1